# Computed enthalpies of isomers (isolated molecules, 298.15 K, ±2 kJ/mol)

## C5H3FN2O2

isomer: enthalpy above the lowest of these (kJ/mol)
O=[N+]([O-])c1ncccc1F: 338
O=[N+]([O-])c1cccnc1F: 314
O=[N+]([O-])c1ccnc(F)c1: 293
O=C(O)c1cnc(F)cn1: 0

## C14H15FO2

C=C[C@@H](OC/C=C/c1ccc(F)cc1)C(C)=O: 179
C=CO[C@@H](/C=C/CC(C)=O)c1ccc(F)cc1: 169
C#CCC[C@@H](C)OC(=O)Cc1ccc(F)cc1: 135
O=C(/C=C/c1ccc(F)cc1)OCC1CCC1: 108
O=C(/C=C(\O)c1ccc(F)cc1)CC1CCC1: 85
CC(=O)C[C@@H]1CC[C@@H](c2ccc(F)cc2)C1=O: 0